Proton affinities of NCc1ccc(C=O)s1, computed (isolated molecules, 298.15 K, ±0.02 eV)

ion formed,atom,proton affinity (eV)
[NH3+]Cc1ccc(C=O)s1,N,9.255
NCc1ccc(C=[OH+])s1,O,9.176